Vibrations (computed, isolated molecules, harmonic)

NC[C@@H](O)[C@H](O)C[C@@H]1CO1, C6H13NO3:

Vibrational wavenumbers, cm⁻¹: 53, 59, 135, 169, 214, 232, 264, 305, 332, 351, 383, 419, 470, 525, 624, 698, 758, 785, 801, 877, 893, 898, 938, 955, 981, 1038, 1072, 1097, 1108, 1120, 1145, 1160, 1179, 1210, 1262, 1267, 1294, 1309, 1349, 1366, 1388, 1391, 1423, 1453, 1455, 1464, 1479, 1509, 1532, 1639, 3010, 3016, 3029, 3043, 3089, 3090, 3115, 3194, 3213, 3522, 3619, 3648, 3745
Zero-point energy: 126.0 kcal/mol
Entropy at 298.15 K (vibrations below 60 cm^-1 counted as 60): 419.7 J/(mol K)
Rotational constants (GHz): 2.663, 0.788, 0.784

NC[C@@H](O)[C@H](O)C[C@H]1CO1, C6H13NO3:

Vibrational wavenumbers, cm⁻¹: 65, 80, 99, 131, 178, 179, 256, 289, 330, 338, 407, 448, 458, 469, 540, 577, 674, 773, 842, 856, 910, 941, 946, 969, 1001, 1070, 1080, 1101, 1112, 1137, 1155, 1161, 1187, 1201, 1255, 1264, 1290, 1300, 1333, 1357, 1363, 1378, 1414, 1440, 1459, 1471, 1475, 1504, 1536, 1660, 2992, 3013, 3039, 3050, 3092, 3099, 3110, 3160, 3206, 3512, 3601, 3728, 3805
Zero-point energy: 125.6 kcal/mol
Entropy at 298.15 K (vibrations below 60 cm^-1 counted as 60): 428.5 J/(mol K)
Rotational constants (GHz): 1.735, 0.969, 0.704

CP(C)[C@@H]1[C@@H]2CNCC[C@@H]2CS[C@H]1F, C10H19FNPS:

Vibrational wavenumbers, cm⁻¹: 72, 81, 105, 137, 154, 189, 191, 202, 216, 220, 249, 278, 293, 312, 324, 351, 374, 398, 423, 500, 508, 591, 668, 682, 726, 741, 769, 781, 795, 814, 835, 879, 890, 907, 913, 926, 954, 972, 1003, 1017, 1031, 1060, 1068, 1106, 1134, 1149, 1164, 1186, 1200, 1214, 1246, 1266, 1273, 1297, 1317, 1326, 1332, 1337, 1352, 1363, 1383, 1385, 1393, 1398, 1418, 1466, 1473, 1477, 1480, 1482, 1488, 1492, 1503, 1506, 3005, 3016, 3021, 3026, 3032, 3034, 3035, 3038, 3056, 3065, 3072, 3084, 3093, 3106, 3120, 3120, 3130, 3143, 3503
Zero-point energy: 178.6 kcal/mol
Entropy at 298.15 K (vibrations below 60 cm^-1 counted as 60): 500.2 J/(mol K)
Rotational constants (GHz): 0.775, 0.440, 0.327

C=C[C@@H](CC)C[C@@H](C=C)c1ccc(C)cc1, C16H22:

Vibrational wavenumbers, cm⁻¹: 12, 27, 35, 48, 70, 79, 87, 125, 132, 178, 198, 215, 248, 263, 292, 314, 347, 368, 409, 414, 456, 482, 498, 554, 571, 642, 650, 704, 730, 756, 774, 821, 834, 853, 854, 933, 935, 945, 956, 961, 981, 985, 998, 1009, 1024, 1028, 1032, 1040, 1056, 1065, 1097, 1126, 1129, 1169, 1183, 1202, 1224, 1233, 1245, 1275, 1297, 1302, 1320, 1328, 1334, 1343, 1349, 1366, 1383, 1394, 1416, 1417, 1444, 1455, 1463, 1491, 1492, 1496, 1503, 1505, 1512, 1553, 1623, 1664, 1687, 1692, 3016, 3018, 3028, 3031, 3036, 3039, 3070, 3077, 3105, 3108, 3119, 3121, 3127, 3140, 3141, 3157, 3162, 3164, 3179, 3182, 3230, 3241
Zero-point energy: 210.4 kcal/mol
Entropy at 298.15 K (vibrations below 60 cm^-1 counted as 60): 566.0 J/(mol K)
Rotational constants (GHz): 0.595, 0.360, 0.287

Cl[C@@H]1CSCS1, C3H5ClS2:

Vibrational wavenumbers, cm⁻¹: 93, 134, 280, 326, 416, 558, 655, 710, 721, 752, 784, 873, 934, 1015, 1108, 1159, 1212, 1217, 1241, 1296, 1467, 1477, 3072, 3077, 3124, 3135, 3144
Zero-point energy: 48.6 kcal/mol
Entropy at 298.15 K (vibrations below 60 cm^-1 counted as 60): 342.6 J/(mol K)
Rotational constants (GHz): 2.593, 1.736, 1.345

COC[C@@H](N)CN, C4H12N2O:

Vibrational wavenumbers, cm⁻¹: 89, 105, 130, 190, 234, 271, 291, 332, 352, 398, 498, 628, 862, 880, 903, 958, 980, 1018, 1060, 1109, 1144, 1175, 1180, 1200, 1231, 1252, 1295, 1300, 1375, 1397, 1433, 1459, 1484, 1500, 1510, 1518, 1523, 1644, 1653, 2966, 2990, 2994, 3000, 3052, 3061, 3066, 3137, 3499, 3501, 3583, 3593
Zero-point energy: 108.7 kcal/mol
Entropy at 298.15 K (vibrations below 60 cm^-1 counted as 60): 379.7 J/(mol K)
Rotational constants (GHz): 4.958, 1.402, 1.255